Conformers (calculated, isolated molecules, atoms numbered as in the SMILES, hydrogens last, ±0.1 kcal/mol)

CC(=O)CC(=O)/C=C\C[N+](=O)[O-]

{"conformer": "1", "shape": "C1-C2-C4-C5 -88°; C2-C4-C5-O6 104°; C4-C5-C7-C8 -172°; C7-C8-C9-N10 169°; C8-C9-N10-O11 29°", "energy_above_the_lowest_kcal_per_mol": 0.00}
{"conformer": "2", "shape": "C1-C2-C4-C5 89°; C2-C4-C5-O6 -103°; C4-C5-C7-C8 173°; C7-C8-C9-N10 -171°; C8-C9-N10-O11 29°", "energy_above_the_lowest_kcal_per_mol": 0.02}
{"conformer": "3", "shape": "C1-C2-C4-C5 89°; C2-C4-C5-O6 -105°; C4-C5-C7-C8 -180°; C7-C8-C9-N10 180°; C8-C9-N10-O11 32°", "energy_above_the_lowest_kcal_per_mol": 0.04}
{"conformer": "4", "shape": "C1-C2-C4-C5 -173°; C2-C4-C5-O6 113°; C4-C5-C7-C8 -175°; C7-C8-C9-N10 176°; C8-C9-N10-O11 153°", "energy_above_the_lowest_kcal_per_mol": 0.60}

CC(C)[C@@H]1CCC[C@@H]1N

{"conformer": "1", "shape": "C1-C2-C4-C5 177°; C7-C8-N9-H25 63°", "energy_above_the_lowest_kcal_per_mol": 0.00}
{"conformer": "2", "shape": "C1-C2-C4-C5 177°; C7-C8-N9-H25 -56°", "energy_above_the_lowest_kcal_per_mol": 0.81}
{"conformer": "3", "shape": "C1-C2-C4-C5 36°; C7-C8-N9-H25 177°", "energy_above_the_lowest_kcal_per_mol": 3.26}
{"conformer": "4", "shape": "C1-C2-C4-C5 60°; C7-C8-N9-H25 178°", "energy_above_the_lowest_kcal_per_mol": 3.43}
{"conformer": "5", "shape": "C1-C2-C4-C5 50°; C7-C8-N9-H25 59°", "energy_above_the_lowest_kcal_per_mol": 4.14}

CC(C)[C@@H]1CCC[C@H]1N

{"conformer": "1", "shape": "C1-C2-C4-C5 -55°; C7-C8-N9-H25 -71°", "energy_above_the_lowest_kcal_per_mol": 0.00}
{"conformer": "2", "shape": "C1-C2-C4-C5 66°; C7-C8-N9-H25 -62°", "energy_above_the_lowest_kcal_per_mol": 1.11}
{"conformer": "3", "shape": "C1-C2-C4-C5 -179°; C7-C8-N9-H25 172°", "energy_above_the_lowest_kcal_per_mol": 1.17}
{"conformer": "4", "shape": "C1-C2-C4-C5 67°; C7-C8-N9-H25 58°", "energy_above_the_lowest_kcal_per_mol": 1.77}
{"conformer": "5", "shape": "C1-C2-C4-C5 -157°; C7-C8-N9-H25 66°", "energy_above_the_lowest_kcal_per_mol": 2.76}